Reaction energies, calculated (isolated molecules, 298.15 K, ±3 kJ/mol):

reaction: type; reaction enthalpy (kJ/mol)
CS(=O)(=O)CC(=S)CN + ClCl -> NCC(=S)CS(=O)(=O)CCl + Cl: chlorination of a saturated carbon; -96.2
CS(=O)(=O)CC(=S)CN + C -> CCS(C)(=O)=O + NCC=S: exchange of groups with methane; 26.2
CS(=O)(=O)CC(=S)CN + ClCl -> CS(=O)(=O)C(Cl)C(=S)CN + Cl: chlorination of a saturated carbon; -92.5
CS(=O)(=O)CC(=S)CN + C -> CCN + CS(=O)(=O)CC=S: exchange of groups with methane; 40.4
C=CC1CCCCC1C(C)(C)C + C=CC=C -> CC(C)(C)C1CCCCC1C1CC=CCC1: Diels-Alder reaction with 1,3-butadiene; -146.0
C=CC1CCCCC1C(C)(C)C + O -> CC(C)(C)C1CCCCC1CCO: addition of water to the C=C bond; -24.3
C=CC1CCCCC1C(C)(C)C + Cl -> CC(C)(C)C1CCCCC1CCCl: addition of hydrogen chloride to the C=C bond; -49.1
C=CC1CCCCC1C(C)(C)C + [H][H] -> CCC1CCCCC1C(C)(C)C: hydrogenation of the C=C bond; -117.0
COCNS(=O)(=O)CS + ClCl -> O=S(=O)(CS)NCOCCl + Cl: chlorination of a saturated carbon; -130.9
COCNS(=O)(=O)CS + ClCl -> COCNS(=O)(=O)C(S)Cl + Cl: chlorination of a saturated carbon; -91.0
N#CCOC(=O)c1cccc(C(N)=O)c1 + O -> N#CCO + NC(=O)c1cccc(C(=O)O)c1: hydrolysis of the C(=O)-O bond; 9.2
N#CCOC(=O)c1cccc(C(N)=O)c1 + C -> Cc1cccc(C(N)=O)c1 + N#CCOC=O: exchange of groups with methane; 43.8
N#CCOC(=O)c1cccc(C(N)=O)c1 + ClCl -> N#CCOC(=O)c1ccc(Cl)c(C(N)=O)c1 + Cl: chlorination of the aromatic ring; -108.7
N#CCOC(=O)c1cccc(C(N)=O)c1 + C -> CC#N + COC(=O)c1cccc(C(N)=O)c1: exchange of groups with methane; -13.0
C=C(C=CC#N)c1ccco1 + O -> N#CC=CC(CO)c1ccco1: addition of water to the C=C bond; -15.8
C=C(C=CC#N)c1ccco1 + C=CC=C -> C=C(c1ccco1)C1CC=CCC1C#N: Diels-Alder reaction with 1,3-butadiene; -153.1
C=C(C=CC#N)c1ccco1 + Br -> C=C(c1ccco1)C(Br)CC#N: addition of hydrogen bromide to the C=C bond; -50.7
C=C(C=CC#N)c1ccco1 + ClCl -> C=C(C=CC#N)c1ccc(Cl)o1 + Cl: chlorination of the aromatic ring; -109.8
C=Cc1ccc([N+](=O)[O-])cn1 + O -> O=[N+]([O-])c1ccc(CCO)nc1: addition of water to the C=C bond; -35.5
C=Cc1ccc([N+](=O)[O-])cn1 + C=CC=C -> O=[N+]([O-])c1ccc(C2CC=CCC2)nc1: Diels-Alder reaction with 1,3-butadiene; -159.6
C=Cc1ccc([N+](=O)[O-])cn1 + ClCl -> C=Cc1ccc([N+](=O)[O-])c(Cl)n1 + Cl: chlorination of the aromatic ring; -101.3